Reaction enthalpies from bond strengths (computed, isolated molecules, 298.15 K, bond dissociation enthalpies in kcal/mol, machine-learned potential, ±0.6 kcal/mol)

CC(C)C(=O)C=CC(O)c1ccccc1 + ammonia, N → methylamine, CN + CCC(=O)C=CC(O)c1ccccc1: ΔH 11.7 kcal/mol
  broken: C-C in CC(C)C(=O)C=CC(O)c1ccccc1 79.5, N-H in ammonia, N 107.2
  formed: C-N in methylamine, CN 84.2, C-H in CCC(=O)C=CC(O)c1ccccc1 90.8

CSCC(=O)C(=O)CS(C)(=O)=O + hydrogen peroxide, OO → CSCO + CS(=O)(=O)CC(=O)C(=O)O: ΔH -66.1 kcal/mol
  broken: C-C in CSCC(=O)C(=O)CS(C)(=O)=O 78.2, O-O in hydrogen peroxide, OO 50.1
  formed: C-O in CSCO 88.1, C-O in CS(=O)(=O)CC(=O)C(=O)O 106.3